Geometry, computed (isolated molecules, Å, at the energy minimum)

44
C16H25N3
C -1.22 -0.75 -1.63
H 1.58 -1.97 -0.51
C -0.19 0.32 -1.23
C 2.35 -1.32 -0.94
H 0.18 -0.94 0.44
C 0.25 0.13 0.24
H 0.31 -1.56 2.18
N -0.71 0.76 1.14
H -0.71 1.28 -1.30
C -1.45 -0.86 4.98
H 1.42 -1.65 -2.83
H -1.86 2.53 1.05
H -2.02 -0.77 -0.90
C 1.89 -0.81 -2.30
H -0.14 1.64 -3.64
H 1.79 0.61 1.62
H 2.76 -0.52 -2.88
H 1.10 0.64 -4.40
H -0.29 -1.37 -4.11
H -2.35 0.30 -2.94
C 1.68 0.59 0.54
C -0.63 -1.53 4.08
C -0.92 0.22 2.41
C 0.95 0.40 -2.25
H -0.74 -1.73 -1.62
H -0.37 2.56 0.13
C -0.75 -0.39 -3.97
H 3.23 -1.95 -1.08
H 1.56 1.26 -2.00
C -1.73 0.89 3.34
H 1.79 1.62 0.19
C -1.99 0.36 4.59
N 2.75 -0.23 -0.05
H -2.63 0.91 5.27
H 3.31 -0.62 0.70
C -0.82 2.21 1.06
H -2.18 1.84 3.07
H -0.32 2.71 1.89
C -0.36 -1.01 2.82
H -0.18 -2.47 4.36
H -1.65 -1.27 5.96
N -1.79 -0.54 -2.95
H -1.23 -0.14 -4.92
C 0.32 0.64 -3.63
SMILES: CN(c1ccccc1)[C@@H]1CNCC[C@H]2CCNC[C@H]21

30
C9H11N5O5
C 1.52 -2.34 -2.76
C -0.60 -1.89 -1.98
O 3.91 2.74 0.77
N -2.15 -0.75 2.93
C -3.02 -1.56 2.32
C -1.39 -0.08 2.07
H 2.01 1.78 -0.39
H -3.66 -2.14 2.96
O 0.43 -1.41 -2.66
O -0.70 -2.96 -1.45
O 1.10 2.23 1.39
N -0.43 0.83 2.40
H -2.93 -2.21 -1.34
N 2.76 3.54 0.50
H 4.08 2.92 1.70
H 1.20 -3.25 -3.26
C -0.45 0.76 0.14
H 0.95 3.22 -0.41
H -0.22 0.96 -0.89
C -1.44 -0.15 0.66
N -3.17 -1.75 1.00
H 1.90 -2.57 -1.77
C 0.13 1.32 1.24
O -1.56 -0.93 -2.00
H 2.27 -1.83 -3.35
C -2.39 -1.05 0.18
N -2.67 -1.24 -1.18
C 1.68 2.66 0.17
H -0.17 1.09 3.33
H 3.01 4.07 -0.32
SMILES: COC(=O)ONc1ncnc2[nH]c(OCNO)cc12

14
C5H7FO
H 0.48 -1.86 0.40
H -0.75 0.17 -1.59
H -1.21 -0.34 1.42
H 1.96 -0.33 -1.13
H -2.37 -0.70 0.07
C -0.37 -0.06 -0.60
C 0.73 1.73 0.76
H -0.67 -2.24 -0.97
C -0.34 -1.53 -0.23
O 1.96 0.58 -0.81
F -0.42 2.08 1.37
C -1.35 -0.61 0.39
C 0.76 0.78 -0.17
H 1.59 2.31 1.08
SMILES: O/C(=C/F)C1CC1